**Conformers, computed (gas phase, atoms numbered as in the SMILES, hydrogens last, machine-learned potential, ±0.004 eV)**

CC(=O)Nc1cccc(C(C)C)c1:

{"conformer": "1", "shape": "C1-C2-N4-C5 -177°; C2-N4-C5-C6 178°; C8-C9-C10-C11 118°", "delta_e_ev": 0.000}
{"conformer": "2", "shape": "C1-C2-N4-C5 -177°; C2-N4-C5-C6 178°; C8-C9-C10-C11 62°", "delta_e_ev": 0.013}
{"conformer": "3", "shape": "C1-C2-N4-C5 -177°; C2-N4-C5-C6 -3°; C8-C9-C10-C11 -63°", "delta_e_ev": 0.017}
{"conformer": "4", "shape": "C1-C2-N4-C5 -177°; C2-N4-C5-C6 -3°; C8-C9-C10-C11 118°", "delta_e_ev": 0.019}
{"conformer": "5", "shape": "C1-C2-N4-C5 3°; C2-N4-C5-C6 -50°; C8-C9-C10-C11 148°", "delta_e_ev": 0.124}

CC(=O)Nc1cccc(C(F)(F)F)c1:

{"conformer": "1", "shape": "C1-C2-N4-C5 -179°; C2-N4-C5-C6 -2°; C8-C9-C10-F11 27°", "delta_e_ev": 0.000}
{"conformer": "2", "shape": "C1-C2-N4-C5 178°; C2-N4-C5-C6 -178°; C8-C9-C10-F11 -13°", "delta_e_ev": 0.014}
{"conformer": "3", "shape": "C1-C2-N4-C5 -2°; C2-N4-C5-C6 -137°; C8-C9-C10-F11 10°", "delta_e_ev": 0.127}
{"conformer": "4", "shape": "C1-C2-N4-C5 -4°; C2-N4-C5-C6 49°; C8-C9-C10-F11 -103°", "delta_e_ev": 0.136}
{"conformer": "5", "shape": "C1-C2-N4-C5 -1°; C2-N4-C5-C6 2°; C8-C9-C10-F11 28°", "delta_e_ev": 0.185}

CC(=O)Oc1cccc(-c2ccccc2)c1:

{"conformer": "1", "shape": "C1-C2-O4-C5 -179°; C2-O4-C5-C6 -127°; C8-C9-C10-C11 141°", "delta_e_ev": 0.000}
{"conformer": "2", "shape": "C1-C2-O4-C5 -179°; C2-O4-C5-C6 -64°; C8-C9-C10-C11 39°", "delta_e_ev": 0.013}
{"conformer": "3", "shape": "C1-C2-O4-C5 179°; C2-O4-C5-C6 97°; C8-C9-C10-C11 -141°", "delta_e_ev": 0.014}
{"conformer": "4", "shape": "C1-C2-O4-C5 180°; C2-O4-C5-C6 63°; C8-C9-C10-C11 -142°", "delta_e_ev": 0.014}
{"conformer": "5", "shape": "C1-C2-O4-C5 179°; C2-O4-C5-C6 -85°; C8-C9-C10-C11 39°", "delta_e_ev": 0.034}